Distorted molecules, calculated positions (Å) and forces (eV/Å, ±0.009). Atoms in the order of the SMILES, hydrogens last

C=C[C@@H](S/C=C/C#N)C(=O)O

Energy above the relaxed shape: 1.527 eV

atom x y z Fx Fy Fz
C1 1.355 1.883 -0.617 -0.701 -5.741 -8.576
C2 0.479 1.023 -1.423 7.382 3.737 1.929
C3 -0.788 0.542 -1.094 -3.877 2.382 1.576
S4 -0.947 -1.178 -0.907 -0.219 -1.457 -0.058
C5 0.168 -1.437 0.389 0.133 -1.694 0.042
C6 0.435 -2.701 0.812 1.760 2.785 1.610
C7 1.388 -2.924 1.881 -1.556 0.702 -1.609
N8 2.120 -3.055 2.750 1.121 -0.316 1.229
C9 -1.441 1.260 0.171 2.132 -0.969 1.586
O10 -0.964 1.314 1.302 -0.226 -0.231 -1.728
O11 -2.620 1.738 -0.098 -2.115 0.906 0.167
H12 2.388 2.033 -0.904 -0.295 0.106 -0.275
H13 1.033 2.229 0.197 -2.420 2.785 6.472
H14 0.976 0.652 -2.315 -0.384 -0.176 -0.037
H15 -1.458 0.862 -1.894 -0.290 -0.576 -0.141
H16 0.663 -0.593 0.820 0.084 0.397 0.194
H17 0.051 -3.557 0.428 -1.375 -2.162 -1.322
H18 -3.045 2.075 0.739 0.846 -0.476 -1.055

C=C(CO/C=C\[S@@](C)=O)CC(C)=O

Energy above the relaxed shape: 4.608 eV

atom x y z Fx Fy Fz
C1 2.943 -1.910 1.139 6.556 -6.141 3.741
C2 2.152 -1.209 0.558 -10.630 6.647 -3.470
C3 2.347 0.280 0.320 -2.640 0.210 -3.128
O4 1.173 1.175 0.681 0.439 -1.145 -0.684
C5 0.430 1.635 -0.374 3.715 -1.708 -1.180
C6 -0.856 1.902 -0.255 0.166 1.522 -1.662
S7 -1.670 1.667 1.250 0.515 -4.311 -0.557
C8 -2.945 2.810 0.911 -3.607 -2.268 -1.134
O9 -2.132 0.099 1.073 0.360 4.246 0.719
C10 0.580 -1.644 0.338 2.308 -1.854 -1.058
C11 0.229 -1.514 -1.133 -3.555 -0.567 -1.218
C12 -1.220 -1.988 -1.629 3.083 -2.157 19.671
O13 0.899 -1.045 -2.009 1.755 0.683 -0.145
H14 2.732 -2.988 1.235 0.531 0.673 0.423
H15 3.898 -1.459 1.386 0.261 -0.636 0.291
H16 2.501 0.416 -0.813 0.010 -0.052 1.698
H17 3.083 0.721 0.877 2.190 0.645 1.279
H18 1.092 1.602 -1.368 -2.053 0.483 1.954
H19 -1.279 2.373 -1.167 -0.361 -0.484 0.991
H20 -2.704 3.845 0.856 0.671 0.603 0.094
H21 -3.479 2.447 -0.065 0.958 0.823 1.638
H22 -3.664 2.592 1.731 0.240 0.576 -0.502
H23 -0.158 -1.174 1.004 0.399 0.145 -0.313
H24 0.479 -2.791 0.461 0.342 1.637 0.279
H25 -1.460 -3.006 -1.157 0.269 1.275 -1.246
H26 -1.442 -1.814 -2.435 -3.271 2.547 -15.424
H27 -1.930 -1.273 -0.979 1.346 -1.392 -1.060

O=CC#CCCC(=O)O

Energy above the relaxed shape: 0.401 eV

atom x y z Fx Fy Fz
O1 0.867 -2.920 3.286 -2.219 2.597 0.646
C2 0.109 -1.921 3.380 2.888 -1.669 -3.607
C3 -0.069 -1.002 2.187 0.692 -3.754 4.852
C4 -0.334 -0.227 1.347 -0.512 2.956 -3.858
C5 -0.494 0.680 0.177 -0.797 -1.397 0.678
C6 0.247 0.177 -1.060 -1.061 -0.013 0.304
C7 0.021 1.117 -2.205 0.336 -0.972 -0.696
O8 -0.664 2.095 -2.230 -0.269 0.540 0.315
O9 0.680 0.671 -3.301 -0.114 0.968 -0.693
H10 -0.400 -1.641 4.259 -0.654 0.169 1.214
H11 -0.162 1.652 0.488 0.045 0.559 -0.140
H12 -1.576 0.710 -0.051 0.525 0.320 0.086
H13 1.288 0.075 -0.895 1.110 0.098 0.238
H14 -0.072 -0.838 -1.341 -0.148 0.405 -0.006
H15 0.511 1.352 -3.997 0.178 -0.807 0.667

OC(O)(CCc1ccccc1)[C@@H]1CO1

Energy above the relaxed shape: 0.429 eV

atom x y z Fx Fy Fz
O1 -0.714 -0.689 -1.276 1.148 -0.049 0.773
C2 -1.493 -0.115 -0.241 -0.487 0.419 -1.110
O3 -1.712 -0.994 0.770 -0.196 -1.275 1.318
C4 -0.879 1.122 0.368 0.615 1.717 -0.547
C5 0.299 0.924 1.343 -0.016 -2.050 -1.541
C6 1.492 0.287 0.631 -0.294 1.263 0.400
C7 1.829 -1.025 0.826 -0.759 -1.492 0.882
C8 2.892 -1.631 0.190 1.255 -0.368 -0.276
C9 3.702 -0.898 -0.648 0.569 1.487 -1.560
C10 3.355 0.476 -0.903 -0.195 -1.877 1.481
C11 2.293 1.059 -0.219 0.358 -0.949 -0.569
C12 -2.818 0.242 -0.920 0.221 -1.352 0.237
C13 -4.050 0.249 -0.160 -0.766 0.743 -0.432
O14 -3.765 -0.907 -0.940 0.820 0.716 -0.120
H15 0.170 -0.885 -0.869 -1.139 0.203 -0.674
H16 -2.285 -1.713 0.459 0.164 0.361 -0.156
H17 -0.591 1.824 -0.473 -0.132 -0.828 0.803
H18 -1.636 1.669 0.925 -0.351 -0.109 0.046
H19 -0.029 0.218 2.113 0.090 0.522 0.145
H20 0.602 1.867 1.713 0.110 0.888 0.683
H21 1.246 -1.674 1.493 0.027 0.558 -0.198
H22 3.177 -2.657 0.392 -0.332 0.018 0.071
H23 4.591 -1.323 -1.194 -1.157 0.347 0.818
H24 3.954 1.059 -1.537 0.657 0.618 -0.788
H25 2.074 2.080 -0.423 -0.264 0.661 0.066
H26 -2.705 0.756 -1.855 -0.236 0.142 -0.257
H27 -4.873 0.853 -0.563 0.239 -0.246 0.334
H28 -4.028 0.119 0.909 0.050 -0.067 0.171

O=C(O)CNC(F)F

Energy above the relaxed shape: 0.629 eV

atom x y z Fx Fy Fz
O1 -0.711 1.376 1.779 -1.497 -2.669 -3.139
C2 -1.212 0.679 0.855 -0.782 2.741 1.884
O3 -2.591 0.689 0.611 2.282 -0.293 0.343
C4 -0.502 -0.146 -0.174 -1.481 -0.096 1.243
N5 0.800 -0.345 0.271 3.353 -2.222 -1.492
C6 1.783 -0.707 -0.757 -1.101 1.891 2.555
F7 1.393 -1.809 -1.328 -0.048 -1.911 -0.702
F8 1.762 0.220 -1.744 0.539 0.526 -0.543
H9 -2.909 1.254 1.313 -0.471 0.359 0.311
H10 -1.068 -1.058 -0.285 -0.053 -0.651 0.417
H11 -0.633 0.258 -1.140 0.129 1.284 -1.146
H12 1.214 0.333 0.846 -0.102 1.213 0.891
H13 2.796 -0.749 -0.290 -0.768 -0.175 -0.624

NC/C=C(/CF)C1CC1

Energy above the relaxed shape: 0.900 eV

atom x y z Fx Fy Fz
N1 0.298 1.342 -2.941 -2.775 -2.766 0.915
C2 0.516 1.206 -1.510 3.092 -0.721 1.648
C3 -0.648 0.694 -0.786 -2.993 -1.836 0.997
C4 -0.777 -0.327 0.168 0.271 3.306 -3.187
C5 -2.154 -0.714 0.603 2.298 -0.923 1.863
F6 -2.341 -2.071 0.343 -0.076 -0.011 0.257
C7 0.377 -0.961 0.771 1.425 -2.386 -0.024
C8 0.590 -0.825 2.232 1.874 0.002 -0.874
C9 1.662 -0.264 1.245 -2.849 2.331 0.229
H10 1.071 1.683 -3.384 2.439 1.170 -1.220
H11 0.131 0.386 -3.352 0.153 1.430 0.620
H12 1.421 0.531 -1.152 -1.437 1.068 -1.176
H13 0.796 2.179 -1.069 -0.236 -0.033 -0.471
H14 -1.621 1.119 -1.162 0.930 -0.391 0.403
H15 -2.892 -0.202 0.085 -1.345 1.119 -0.708
H16 -2.152 -0.542 1.711 -0.702 -0.387 -0.818
H17 0.552 -2.030 0.446 -0.258 1.296 0.182
H18 0.002 -0.104 2.731 -0.387 0.493 0.676
H19 0.913 -1.713 2.733 -0.227 -0.154 0.538
H20 1.658 0.882 1.138 0.076 -1.998 0.211
H21 2.602 -0.723 1.134 0.728 -0.606 -0.062